Conformers of CC#CNC(=O)Nc1cccs1, calculated (gas phase, atoms numbered as in the SMILES, hydrogens last, machine-learned potential, ±0.1 kcal/mol):

{"conformer": "1", "shape": "C3-N4-C5-O6 180°; N4-C5-N7-C8 180°; C5-N7-C8-C9 -180°", "relative_energy_kcal_per_mol": 0.00}
{"conformer": "2", "shape": "C3-N4-C5-O6 180°; N4-C5-N7-C8 180°; C5-N7-C8-C9 -180°", "relative_energy_kcal_per_mol": 0.02}
{"conformer": "3", "shape": "C3-N4-C5-O6 180°; N4-C5-N7-C8 -180°; C5-N7-C8-C9 -1°", "relative_energy_kcal_per_mol": 0.85}
{"conformer": "4", "shape": "C3-N4-C5-O6 0°; N4-C5-N7-C8 -11°; C5-N7-C8-C9 83°", "relative_energy_kcal_per_mol": 3.61}
{"conformer": "5", "shape": "C3-N4-C5-O6 1°; N4-C5-N7-C8 -179°; C5-N7-C8-C9 -4°", "relative_energy_kcal_per_mol": 5.95}